## Deprotonation enthalpies (computed, gas phase, 298.15 K, ±0.019 eV)

### CS(=O)(=O)C1CS1

ion formed	atom	deprotonation enthalpy (eV)
[CH2-]S(=O)(=O)C1CS1	C	15.634
CS(=O)(=O)[C-]1CS1	C	15.692

### CS(=O)C1CS1

ion formed	atom	deprotonation enthalpy (eV)
CS(=O)[C-]1CS1	C	15.879
[CH2-]S(=O)C1CS1	C	16.047